Calculated conformers (gas phase, atoms numbered as in the SMILES, hydrogens last, machine-learned potential, ±0.4 kJ/mol):

CC(C)(C)C[Si](C)(C)/C=C/[C@H]1N[C@H]2[C@@H]([C@H](N)OC=O)CSC[C@H]21:

conformer: shape, ΔE (kJ/mol)
1: C1-C2-C5-Si6 -71°; C2-C5-Si6-C7 159°; C5-Si6-C9-C10 -14°; C9-C10-C11-N12 -156°; C13-C14-C15-N16 56°; hydrogen bond N16-H···N12 2.28 Å, 0.0
2: C1-C2-C5-Si6 75°; C2-C5-Si6-C7 -47°; C5-Si6-C9-C10 -106°; C9-C10-C11-N12 178°; C13-C14-C15-N16 48°, 4.9
3: C1-C2-C5-Si6 73°; C2-C5-Si6-C7 77°; C5-Si6-C9-C10 -115°; C9-C10-C11-N12 138°; C13-C14-C15-N16 56°; hydrogen bond N16-H···N12 2.28 Å, 6.9
4: C1-C2-C5-Si6 75°; C2-C5-Si6-C7 78°; C5-Si6-C9-C10 -115°; C9-C10-C11-N12 142°; C13-C14-C15-N16 -170°, 7.2
5: C1-C2-C5-Si6 -168°; C2-C5-Si6-C7 -48°; C5-Si6-C9-C10 83°; C9-C10-C11-N12 139°; C13-C14-C15-N16 74°; hydrogen bond N16-H···N12 2.25 Å, 11.4

CC(C)(C)C[Si](C)(C)/C=C/[C@H]1N[C@H]2[C@@H]1CSC[C@H]2[C@H](N)OC=O:

1: C1-C2-C5-Si6 73°; C2-C5-Si6-C7 78°; C5-Si6-C9-C10 -113°; C9-C10-C11-N12 131°; C17-C18-C19-N20 -65°, 0.0
2: C1-C2-C5-Si6 48°; C2-C5-Si6-C7 49°; C5-Si6-C9-C10 -1°; C9-C10-C11-N12 -119°; C17-C18-C19-N20 -61°, 0.7
3: C1-C2-C5-Si6 -47°; C2-C5-Si6-C7 -48°; C5-Si6-C9-C10 106°; C9-C10-C11-N12 -118°; C17-C18-C19-N20 -65°, 4.2
4: C1-C2-C5-Si6 56°; C2-C5-Si6-C7 -67°; C5-Si6-C9-C10 -119°; C9-C10-C11-N12 -99°; C17-C18-C19-N20 52°; hydrogen bond N20-H···N12 2.22 Å, 5.1
5: C1-C2-C5-Si6 170°; C2-C5-Si6-C7 159°; C5-Si6-C9-C10 -14°; C9-C10-C11-N12 141°; C17-C18-C19-N20 51°, 10.0

CC(C)(C)C[Si](C)(C)/C=C/[C@H]1N[C@@H]2[C@H]1CSC[C@H]2[C@H](N)OC=O:

1: C1-C2-C5-Si6 168°; C2-C5-Si6-C7 165°; C5-Si6-C9-C10 -114°; C9-C10-C11-N12 151°; C17-C18-C19-N20 55°, 0.0
2: C1-C2-C5-Si6 48°; C2-C5-Si6-C7 -77°; C5-Si6-C9-C10 -114°; C9-C10-C11-N12 152°; C17-C18-C19-N20 -165°, 5.8
3: C1-C2-C5-Si6 48°; C2-C5-Si6-C7 -79°; C5-Si6-C9-C10 113°; C9-C10-C11-N12 136°; C17-C18-C19-N20 -61°; hydrogen bond N20-H···O23 2.25 Å, 10.9
4: C1-C2-C5-Si6 170°; C2-C5-Si6-C7 41°; C5-Si6-C9-C10 -15°; C9-C10-C11-N12 -161°; C17-C18-C19-N20 -55°, 14.1
5: C1-C2-C5-Si6 -74°; C2-C5-Si6-C7 -81°; C5-Si6-C9-C10 106°; C9-C10-C11-N12 120°; C17-C18-C19-N20 -179°, 17.9

CC(C)(C)C[Si](C)(C)COC(=O)c1nncs1:

1: C1-C2-C5-Si6 -49°; C2-C5-Si6-C7 -166°; C5-Si6-C9-O10 77°; Si6-C9-O10-C11 -178°; C9-O10-C11-O12 -1°, 0.0
2: C1-C2-C5-Si6 169°; C2-C5-Si6-C7 171°; C5-Si6-C9-O10 -41°; Si6-C9-O10-C11 176°; C9-O10-C11-O12 3°, 0.4
3: C1-C2-C5-Si6 -49°; C2-C5-Si6-C7 -167°; C5-Si6-C9-O10 76°; Si6-C9-O10-C11 93°; C9-O10-C11-O12 3°, 0.8
4: C1-C2-C5-Si6 -72°; C2-C5-Si6-C7 165°; C5-Si6-C9-O10 179°; Si6-C9-O10-C11 -96°; C9-O10-C11-O12 -3°, 1.5
5: C1-C2-C5-Si6 -72°; C2-C5-Si6-C7 41°; C5-Si6-C9-O10 -176°; Si6-C9-O10-C11 175°; C9-O10-C11-O12 -1°, 2.2

CC(C)(C)C[Si](C)(C)c1ccccc1/N=C\c1ccco1:

1: C1-C2-C5-Si6 -172°; C2-C5-Si6-C7 -57°; C5-Si6-C9-C10 -129°; C13-C14-N15-C16 -84°; N15-C16-C17-C18 -2°, 0.0
2: C1-C2-C5-Si6 -67°; C2-C5-Si6-C7 176°; C5-Si6-C9-C10 -123°; C13-C14-N15-C16 -84°; N15-C16-C17-C18 -1°, 0.1
3: C1-C2-C5-Si6 -68°; C2-C5-Si6-C7 174°; C5-Si6-C9-C10 -121°; C13-C14-N15-C16 -83°; N15-C16-C17-C18 -2°, 0.1
4: C1-C2-C5-Si6 73°; C2-C5-Si6-C7 -42°; C5-Si6-C9-C10 114°; C13-C14-N15-C16 -85°; N15-C16-C17-C18 3°, 3.5
5: C1-C2-C5-Si6 168°; C2-C5-Si6-C7 -71°; C5-Si6-C9-C10 -116°; C13-C14-N15-C16 -83°; N15-C16-C17-C18 -2°, 4.6

CC(C)(C)C[Si](C)(C)c1ncccn1:

1: C1-C2-C5-Si6 49°; C2-C5-Si6-C7 174°; C5-Si6-C9-N10 125°, 0.0
2: C1-C2-C5-Si6 -71°; C2-C5-Si6-C7 -77°; C5-Si6-C9-N10 125°, 4.5
3: C1-C2-C5-Si6 73°; C2-C5-Si6-C7 76°; C5-Si6-C9-N10 -88°, 4.8